Computed conformers (isolated molecules, atoms numbered as in the SMILES, hydrogens last, ±0.4 kJ/mol)

O=S(=O)(c1cnsc1)[C@H]1CC[C@]23CCC[C@@H]2C[C@@H]13:

conformer: shape | ΔE (kJ/mol)
1: O1-S2-C4-C5 -25°; O1-S2-C9-C10 -55° | 0.0
2: O1-S2-C4-C5 164°; O1-S2-C9-C10 -66° | 0.3
3: O1-S2-C4-C5 167°; O1-S2-C9-C10 -58° | 0.5
4: O1-S2-C4-C5 -23°; O1-S2-C9-C10 44° | 2.4
5: O1-S2-C4-C5 -33°; O1-S2-C9-C10 179° | 2.7

C=CO[C@H](/C=C\C(=C)C)C(=C)C:

1: C1-C2-O3-C4 -1°; C2-O3-C4-C5 -166°; O3-C4-C5-C6 98°; C5-C6-C7-C8 -44°; O3-C4-C10-C11 -145° | 0.0
2: C1-C2-O3-C4 172°; C2-O3-C4-C5 -72°; O3-C4-C5-C6 134°; C5-C6-C7-C8 43°; O3-C4-C10-C11 133° | 1.3
3: C1-C2-O3-C4 -2°; C2-O3-C4-C5 -167°; O3-C4-C5-C6 129°; C5-C6-C7-C8 177°; O3-C4-C10-C11 -142° | 3.3
4: C1-C2-O3-C4 -179°; C2-O3-C4-C5 -160°; O3-C4-C5-C6 98°; C5-C6-C7-C8 -46°; O3-C4-C10-C11 9° | 4.3
5: C1-C2-O3-C4 2°; C2-O3-C4-C5 -73°; O3-C4-C5-C6 164°; C5-C6-C7-C8 -66°; O3-C4-C10-C11 -126° | 4.7

O=S(=O)(Nc1cc2c([nH]1)NCC2)c1cnncn1:

1: O1-S2-N4-C5 -175°; S2-N4-C5-C6 89°; O1-S2-C13-C14 -122° | 0.0
2: O1-S2-N4-C5 -52°; S2-N4-C5-C6 -101°; O1-S2-C13-C14 -12° | 0.5
3: O1-S2-N4-C5 -47°; S2-N4-C5-C6 86°; O1-S2-C13-C14 -32° | 8.1
4: O1-S2-N4-C5 -50°; S2-N4-C5-C6 -124°; O1-S2-C13-C14 -140° | 8.7
5: O1-S2-N4-C5 -178°; S2-N4-C5-C6 -94°; O1-S2-C13-C14 -93° | 8.8